# Reaction energies, computed (gas phase, 298.15 K, from a machine-learned potential, ±3 kJ/mol)

reaction,type,ΔH (kJ/mol)
CCc1ccccc1N + ClCl (chlorine) → CCc1cc(Cl)ccc1N + Cl (hydrogen chloride),chlorination of the aromatic ring,-123
CCc1ccccc1N + C (methane) → CC (ethane) + Cc1ccccc1N,exchange of groups with methane,8